# Isomers (calculated, gas phase, 298.15 K, from a machine-learned potential, ±0.2 kcal/mol)

## C7H10OSi

isomer,relative enthalpy (kcal/mol)
C=C/C=C(\C=C)C(=O)[SiH3],0.0
C=C/C=C(/C=C)C(=O)[SiH3],0.2

## C18H20F2N2O

isomer,relative enthalpy (kcal/mol)
FC(F)c1ccc2ccc(N[C@H]3COC[C@H]4CCN[C@H]43)cc2c1,0.0
FC(F)c1ccc2ccc(N[C@H]3COC[C@@H]4CCN[C@@H]43)cc2c1,0.2
FC(F)c1ccc2ccc(N[C@H]3COC[C@@H]4CCN[C@H]43)cc2c1,1.1
FC(F)c1ccc2ccc(N[C@H]3COC[C@H]4CCN[C@@H]43)cc2c1,2.3

## C13H16N2O2

isomer,relative enthalpy (kcal/mol)
N#C[C@H]1CNc2cc(O)ccc2C[C@H]1CCO,0.0
N#C[C@H]1CNc2cc(O)ccc2C[C@@H]1CCO,0.8

## C7H12ClN

isomer,relative enthalpy (kcal/mol)
N[C@H]1CCC=C[C@@H]1CCl,0.0
N[C@H]1CCC=C[C@H]1CCl,0.6